Bond dissociation enthalpy by substituent (calculated, isolated molecules, 298.15 K, ±0.5 kcal/mol)

| substituent | molecule | product | bond dissociation enthalpy (kcal/mol) |
| --- | --- | --- | --- |
| methoxycarbonyl | COC(=O)CC(C)(C)S | COC(=O)C[C](C)S + [CH3] | 83.8 |
| methyl | CCC(C)(C)S | CC[C](C)S + [CH3] | 83.2 |
| isopropyl | CC(C)CC(C)(C)S | C[C](S)CC(C)C + [CH3] | 80.7 |
| amino | CC(C)(S)CN | [CH3] + C[C](S)CN | 82.7 |
| acetoxy | CC(=O)OCC(C)(C)S | C[C](S)COC(C)=O + [CH3] | 82.8 |
| tert-butyl | CC(C)(C)CC(C)(C)S | C[C](S)CC(C)(C)C + [CH3] | 77.7 |
| acetamido | CC(=O)NCC(C)(C)S | C[C](S)CNC(C)=O + [CH3] | 84.4 |
| carboxy | CC(C)(S)CC(=O)O | [CH3] + C[C](S)CC(=O)O | 84.3 |
| cyano | CC(C)(S)CC#N | [CH3] + C[C](S)CC#N | 84.9 |
| formyl | CC(C)(S)CC=O | [CH3] + C[C](S)CC=O | 82.5 |
| carbamoyl | CC(C)(S)CC(N)=O | [CH3] + C[C](S)CC(N)=O | 82.7 |
| methylthio | CSCC(C)(C)S | CSC[C](C)S + [CH3] | 81.4 |
| ethyl | CCCC(C)(C)S | CCC[C](C)S + [CH3] | 82.9 |
| H | CC(C)(C)S | [CH3] + C[C](C)S | 83.6 |
| aminomethyl | CC(C)(S)CCN | [CH3] + C[C](S)CCN | 82.0 |
| benzyl | CC(C)(S)CCc1ccccc1 | [CH3] + C[C](S)CCc1ccccc1 | 83.0 |
| chloro | CC(C)(S)CCl | [CH3] + C[C](S)CCl | 82.7 |
| dimethylamino | CN(C)CC(C)(C)S | C[C](S)CN(C)C + [CH3] | 80.2 |
| phenyl | CC(C)(S)Cc1ccccc1 | [CH3] + C[C](S)Cc1ccccc1 | 83.3 |
| methoxy | COCC(C)(C)S | COC[C](C)S + [CH3] | 84.1 |

| substituent | molecule | product | bond dissociation enthalpy (kcal/mol) |
| --- | --- | --- | --- |
| 4-chlorophenyl | C[Si](C)(C)C(O)Cc1ccc(Cl)cc1 | C[Si](C)(C)[CH]O + [CH2]c1ccc(Cl)cc1 | 69.9 |
| tert-butyl | CC(C)(C)CC(O)[Si](C)(C)C | [CH2]C(C)(C)C + C[Si](C)(C)[CH]O | 79.4 |
| hydroxymethyl | C[Si](C)(C)C(O)CCO | C[Si](C)(C)[CH]O + [CH2]CO | 82.5 |
| vinyl | C=CCC(O)[Si](C)(C)C | [CH2]C=C + C[Si](C)(C)[CH]O | 67.6 |
| mercapto | C[Si](C)(C)C(O)CS | C[Si](C)(C)[CH]O + [CH2]S | 77.1 |
| 4-aminophenyl | C[Si](C)(C)C(O)Cc1ccc(N)cc1 | C[Si](C)(C)[CH]O + [CH2]c1ccc(N)cc1 | 69.4 |
| phenyl | C[Si](C)(C)C(O)Cc1ccccc1 | C[Si](C)(C)[CH]O + [CH2]c1ccccc1 | 70.3 |
| methylthio | CSCC(O)[Si](C)(C)C | [CH2]SC + C[Si](C)(C)[CH]O | 75.7 |
| methoxy | COCC(O)[Si](C)(C)C | [CH2]OC + C[Si](C)(C)[CH]O | 79.7 |
| dimethylphosphino | CP(C)CC(O)[Si](C)(C)C | [CH2]P(C)C + C[Si](C)(C)[CH]O | 76.7 |
| 4-methylphenyl | Cc1ccc(CC(O)[Si](C)(C)C)cc1 | [CH2]c1ccc(C)cc1 + C[Si](C)(C)[CH]O | 70.1 |
| H | CC(O)[Si](C)(C)C | [CH3] + C[Si](C)(C)[CH]O | 80.7 |
| methylsulfonyl | C[Si](C)(C)C(O)CS(C)(=O)=O | C[Si](C)(C)[CH]O + [CH2]S(C)(=O)=O | 87.0 |
| nitro | C[Si](C)(C)C(O)C[N+](=O)[O-] | C[Si](C)(C)[CH]O + [CH2][N+](=O)[O-] | 84.2 |
| methoxycarbonyl | COC(=O)CC(O)[Si](C)(C)C | [CH2]C(=O)OC + C[Si](C)(C)[CH]O | 79.9 |
| allyl | C=CCCC(O)[Si](C)(C)C | [CH2]CC=C + C[Si](C)(C)[CH]O | 80.4 |
| 2-oxopropyl | CC(=O)CCC(O)[Si](C)(C)C | [CH2]CC(C)=O + C[Si](C)(C)[CH]O | 81.9 |
| aminomethyl | C[Si](C)(C)C(O)CCN | C[Si](C)(C)[CH]O + [CH2]CN | 83.7 |
| ethynyl | C#CCC(O)[Si](C)(C)C | C#C[CH2] + C[Si](C)(C)[CH]O | 71.2 |
| 4-methoxyphenyl | COc1ccc(CC(O)[Si](C)(C)C)cc1 | [CH2]c1ccc(OC)cc1 + C[Si](C)(C)[CH]O | 70.0 |